**Reaction enthalpies from bond strengths, calculated (gas phase, 298.15 K, bond dissociation enthalpies in kcal/mol, from a machine-learned potential, ±0.5 kcal/mol)**

CC(C)CC(O)C#N + O → CC(C)CC(O)O + C#N
Broken: C-C in CC(C)CC(O)C#N 113.7, O-H in O 118.6
Formed: C-O in CC(C)CC(O)O 99.8, C-H in C#N 126.3
ΔH = 232.3 - 226.1 = 6.2 kcal/mol

CC(=O)NN1CCCO1 + N → NN1CCCO1 + CC(N)=O
Broken: N-N in CC(=O)NN1CCCO1 59.7, N-H in N 107.2
Formed: N-N in NN1CCCO1 53.9, N-H in CC(N)=O 111.6
ΔH = 166.9 - 165.5 = 1.4 kcal/mol

NC(=O)Nc1ccco1 + C → CC(=O)Nc1ccco1 + N
Broken: C-N in NC(=O)Nc1ccco1 98.1, C-H in C 104.7
Formed: C-C in CC(=O)Nc1ccco1 89.3, N-H in N 107.2
ΔH = 202.8 - 196.5 = 6.3 kcal/mol